**Calculated interaction energies of CF and N#Cc1ccccc1, C···N (isolated molecules, molecules kept rigid in the shapes that they have in contact, zero with the same shapes far apart, ±0.1 kcal/mol)**

| distance (Å) | interaction energy (kcal/mol) |
| --- | --- |
| 3.06 | -2.3 |
| 3.26 | -3.6 |
| 3.46 | -3.9 |
| 3.66 | -3.7 |
| 3.86 | -3.3 |
| 4.16 | -2.7 |
| 4.46 | -2.1 |
| 4.96 | -1.4 |
| 5.46 | -1.0 |
| 6.46 | -0.5 |
| 7.46 | -0.3 |
| 9.46 | -0.1 |